**Calculated reaction thermochemistry (isolated molecules, 298.15 K, machine-learned potential, ±3 kJ/mol)**

reaction: type | heat of reaction (kJ/mol)
C=Cc1ccc(N)o1 = C#Cc1ccc(N)o1 + hydrogen ([H][H]): reverse of the hydrogenation of the C#C bond to C=C | 184
C#Cc1oc(N)cc1[N+](=O)[O-] + water (O) = C#Cc1ccc(N)o1 + nitric acid (O[N+](=O)[O-]): reverse of the nitration of the aromatic ring with nitric acid | 109